**Reaction thermochemistry, calculated (gas phase, 298.15 K, from a machine-learned potential, ±0.03 eV)**

reaction: reaction enthalpy (eV)
- C=CCNC=CC#N + hydrogen chloride (Cl) → N#CC=CNCCCCl: -0.692
- C=CCNC=CC#N + 1,3-butadiene (C=CC=C) → C=CCNC1CC=CCC1C#N: -1.320